**Conformers, computed (gas phase, atoms numbered as in the SMILES, hydrogens last, from a machine-learned potential, ±0.4 kJ/mol)**

NCc1cscn1

conformer: shape | energy above the lowest (kJ/mol)
- 1: H8-N1-C2-C3 56°; N1-C2-C3-C4 120° | 0.00
- 2: H8-N1-C2-C3 -172°; N1-C2-C3-C4 -120° | 3.61
- 3: H8-N1-C2-C3 -176°; N1-C2-C3-C4 -102° | 11.04

O=CCCF

- 1: O1-C2-C3-C4 -1°; C2-C3-C4-F5 -180° | 0.00
- 2: O1-C2-C3-C4 -142°; C2-C3-C4-F5 62° | 3.59
- 3: O1-C2-C3-C4 -115°; C2-C3-C4-F5 -172° | 7.08

O=C(NC[C@H]1CC[C@H]2CCC[C@H]2C1)c1cccc2ccsc12

- 1: O1-C2-N3-C4 -2°; C2-N3-C4-C5 -106°; N3-C4-C5-C6 -67°; O1-C2-C14-C15 -34°; C4 on C5 equatorial; C9 on C8 axial; C11 on C12 equatorial | 0.00
- 2: O1-C2-N3-C4 -6°; C2-N3-C4-C5 -75°; N3-C4-C5-C6 177°; O1-C2-C14-C15 -161°; C4 on C5 equatorial; C9 on C8 axial; C11 on C12 equatorial | 0.08
- 3: O1-C2-N3-C4 -3°; C2-N3-C4-C5 -100°; N3-C4-C5-C6 61°; O1-C2-C14-C15 -163°; C4 on C5 equatorial; C9 on C8 axial; C11 on C12 equatorial | 0.57
- 4: O1-C2-N3-C4 1°; C2-N3-C4-C5 -84°; N3-C4-C5-C6 176°; O1-C2-C14-C15 -31°; C4 on C5 equatorial; C9 on C8 axial; C11 on C12 equatorial | 2.73

O=C(NC[C@H]1CC[C@H]2CCC[C@@H]2C1)c1cccc2ccsc12

- 1: O1-C2-N3-C4 -3°; C2-N3-C4-C5 -101°; N3-C4-C5-C6 62°; O1-C2-C14-C15 31°; C4 on C5 axial; C9 on C8 equatorial; C11 on C12 equatorial | 0.00
- 2: O1-C2-N3-C4 0°; C2-N3-C4-C5 -78°; N3-C4-C5-C6 178°; O1-C2-C14-C15 -29°; C4 on C5 axial; C9 on C8 equatorial; C11 on C12 equatorial | 1.30
- 3: O1-C2-N3-C4 4°; C2-N3-C4-C5 77°; N3-C4-C5-C6 61°; O1-C2-C14-C15 -30°; C4 on C5 axial; C9 on C8 equatorial; C11 on C12 equatorial | 2.75
- 4: O1-C2-N3-C4 0°; C2-N3-C4-C5 162°; N3-C4-C5-C6 172°; O1-C2-C14-C15 -28°; C4 on C5 axial; C9 on C8 equatorial; C11 on C12 equatorial | 6.33

O=C(NC[C@H]1CC[C@@H]2CCC[C@@H]2C1)c1cccc2ccsc12

- 1: O1-C2-N3-C4 0°; C2-N3-C4-C5 -81°; N3-C4-C5-C6 175°; O1-C2-C14-C15 162°; C4 on C5 equatorial; C9 on C8 equatorial; C11 on C12 axial | 0.00
- 2: O1-C2-N3-C4 3°; C2-N3-C4-C5 77°; N3-C4-C5-C6 63°; O1-C2-C14-C15 -30°; C4 on C5 equatorial; C9 on C8 equatorial; C11 on C12 axial | 3.17
- 3: O1-C2-N3-C4 -4°; C2-N3-C4-C5 -76°; N3-C4-C5-C6 178°; O1-C2-C14-C15 29°; C4 on C5 equatorial; C9 on C8 equatorial; C11 on C12 axial | 3.26
- 4: O1-C2-N3-C4 -7°; C2-N3-C4-C5 -107°; N3-C4-C5-C6 61°; O1-C2-C14-C15 -34°; C4 on C5 equatorial; C9 on C8 equatorial; C11 on C12 axial | 3.30
- 5: O1-C2-N3-C4 -1°; C2-N3-C4-C5 -107°; N3-C4-C5-C6 -65°; O1-C2-C14-C15 -33°; C4 on C5 equatorial; C9 on C8 equatorial; C11 on C12 axial | 3.33

COC(=O)[C@H]1CC[C@H](C(C)(C)C)C[C@H]1C#N

- 1: C1-O2-C3-O4 -2°; O2-C3-C5-C6 -168°; C7-C8-C9-C10 179°; C3 on C5 equatorial; C9 on C8 equatorial; C15 on C14 axial | 0.00
- 2: C1-O2-C3-O4 -5°; O2-C3-C5-C6 178°; C7-C8-C9-C10 -175° | 22.51
- 3: C1-O2-C3-O4 -4°; O2-C3-C5-C6 138°; C7-C8-C9-C10 65° | 25.61
- 4: C1-O2-C3-O4 1°; O2-C3-C5-C6 73°; C7-C8-C9-C10 -174° | 25.94